Calculated positions (Å) and forces (kcal/mol/Å, ±0.2), distorted molecules. Atoms in the order of the SMILES, hydrogens last

CC(=O)N/C=C\C(=O)CBr

Energy above the relaxed shape: 80.6 kcal/mol

atom x y z Fx Fy Fz
C1 0.727 -1.003 -3.204 5.0 256.0 2.2
C2 -0.468 -0.253 -2.323 186.3 -75.8 -6.0
O3 -1.377 0.196 -2.796 -190.0 78.3 -105.1
N4 -0.196 -0.063 -1.032 43.4 -8.9 124.0
C5 -1.026 0.480 -0.080 -81.1 4.9 -103.9
C6 -0.934 0.663 1.247 117.2 -79.8 -74.9
C7 0.233 0.114 1.848 124.8 -38.2 -26.9
O8 1.267 -0.533 1.171 -120.5 69.0 73.6
C9 0.413 0.412 3.357 -23.6 -108.8 -21.4
Br10 0.421 2.150 3.735 -4.9 88.7 16.1
H11 0.617 -1.868 -2.937 -22.4 -228.1 42.4
H12 0.632 -0.699 -4.266 0.3 -12.8 21.4
H13 1.665 -0.633 -2.706 -14.7 -5.9 -21.3
H14 0.592 -0.458 -0.544 22.0 -9.0 -7.2
H15 -1.967 0.696 -0.697 21.2 10.2 36.5
H16 -1.630 1.115 1.744 -88.7 55.7 65.0
H17 1.351 0.022 3.735 -3.0 -11.3 -5.4
H18 -0.472 -0.106 3.861 28.9 15.8 -9.1

CC(=[N+]=[N-])c1cccs1

Energy above the relaxed shape: 7.1 kcal/mol

atom x y z Fx Fy Fz
C1 -0.495 -0.843 2.111 -32.5 -1.8 -81.3
C2 0.557 -0.611 1.052 4.9 -1.9 -6.5
N3 1.766 -1.055 1.247 -59.5 18.3 0.4
N4 2.790 -1.430 1.492 61.2 -21.8 9.7
C5 0.305 0.010 -0.224 -22.8 24.3 -20.4
C6 -0.922 0.565 -0.667 46.1 -29.3 22.1
C7 -0.821 1.118 -1.956 -31.1 13.0 -6.1
C8 0.424 1.034 -2.484 0.5 3.7 -0.3
S9 1.551 0.287 -1.439 -14.4 -7.4 16.0
H10 -0.904 0.107 2.374 -7.9 13.8 11.6
H11 -1.336 -1.443 1.611 24.8 15.2 22.5
H12 -0.100 -1.344 2.921 15.7 -24.0 40.2
H13 -1.784 0.483 -0.042 -11.3 3.6 0.1
H14 -1.696 1.588 -2.449 20.6 -8.6 5.1
H15 0.743 1.428 -3.415 6.0 3.0 -13.1